Effects of one substituent (calculated, gas phase, 298.15 K, ±2 kJ/mol)

**Bond dissociation enthalpy**

{"substituent": "mercapto", "molecule": "CN1CCN(S)CC1", "product": "CN1[CH]CN(S)CC1 + [H]", "bond_dissociation_enthalpy_kj_per_mol": 381}
{"substituent": "bromo", "molecule": "CN1CCN(Br)CC1", "product": "CN1[CH]CN(Br)CC1 + [H]", "bond_dissociation_enthalpy_kj_per_mol": 383}
{"substituent": "acetoxy", "molecule": "CC(=O)ON1CCN(C)CC1", "product": "CC(=O)ON1C[CH]N(C)CC1 + [H]", "bond_dissociation_enthalpy_kj_per_mol": 386}
{"substituent": "acetyl", "molecule": "CC(=O)N1CCN(C)CC1", "product": "CC(=O)N1C[CH]N(C)CC1 + [H]", "bond_dissociation_enthalpy_kj_per_mol": 388}
{"substituent": "carbamoyl", "molecule": "CN1CCN(C(N)=O)CC1", "product": "CN1[CH]CN(C(N)=O)CC1 + [H]", "bond_dissociation_enthalpy_kj_per_mol": 388}
{"substituent": "hydroxy", "molecule": "CN1CCN(O)CC1", "product": "CN1[CH]CN(O)CC1 + [H]", "bond_dissociation_enthalpy_kj_per_mol": 389}
{"substituent": "acetamido", "molecule": "CC(=O)NN1CCN(C)CC1", "product": "CC(=O)NN1C[CH]N(C)CC1 + [H]", "bond_dissociation_enthalpy_kj_per_mol": 389}
{"substituent": "benzyl", "molecule": "CN1CCN(Cc2ccccc2)CC1", "product": "CN1[CH]CN(Cc2ccccc2)CC1 + [H]", "bond_dissociation_enthalpy_kj_per_mol": 389}
{"substituent": "hydroxymethyl", "molecule": "CN1CCN(CO)CC1", "product": "CN1[CH]CN(CO)CC1 + [H]", "bond_dissociation_enthalpy_kj_per_mol": 389}
{"substituent": "aminomethyl", "molecule": "CN1CCN(CN)CC1", "product": "CN1[CH]CN(CN)CC1 + [H]", "bond_dissociation_enthalpy_kj_per_mol": 389}
{"substituent": "ethyl", "molecule": "CCN1CCN(C)CC1", "product": "CCN1C[CH]N(C)CC1 + [H]", "bond_dissociation_enthalpy_kj_per_mol": 390}
{"substituent": "methyl", "molecule": "CN1CCN(C)CC1", "product": "CN1[CH]CN(C)CC1 + [H]", "bond_dissociation_enthalpy_kj_per_mol": 390}
{"substituent": "phenyl", "molecule": "CN1CCN(c2ccccc2)CC1", "product": "CN1[CH]CN(c2ccccc2)CC1 + [H]", "bond_dissociation_enthalpy_kj_per_mol": 390}
{"substituent": "isopropyl", "molecule": "CC(C)N1CCN(C)CC1", "product": "CC(C)N1C[CH]N(C)CC1 + [H]", "bond_dissociation_enthalpy_kj_per_mol": 390}
{"substituent": "nitro", "molecule": "CN1CCN([N+](=O)[O-])CC1", "product": "CN1[CH]CN([N+](=O)[O-])CC1 + [H]", "bond_dissociation_enthalpy_kj_per_mol": 390}
{"substituent": "ethynyl", "molecule": "C#CN1CCN(C)CC1", "product": "C#CN1C[CH]N(C)CC1 + [H]", "bond_dissociation_enthalpy_kj_per_mol": 390}
{"substituent": "amino", "molecule": "CN1CCN(N)CC1", "product": "CN1[CH]CN(N)CC1 + [H]", "bond_dissociation_enthalpy_kj_per_mol": 390}
{"substituent": "trifluoromethyl", "molecule": "CN1CCN(C(F)(F)F)CC1", "product": "CN1[CH]CN(C(F)(F)F)CC1 + [H]", "bond_dissociation_enthalpy_kj_per_mol": 391}
{"substituent": "dimethylamino", "molecule": "CN1CCN(N(C)C)CC1", "product": "CN1[CH]CN(N(C)C)CC1 + [H]", "bond_dissociation_enthalpy_kj_per_mol": 391}
{"substituent": "methylsulfonyl", "molecule": "CN1CCN(S(C)(=O)=O)CC1", "product": "CN1[CH]CN(S(C)(=O)=O)CC1 + [H]", "bond_dissociation_enthalpy_kj_per_mol": 392}

{"substituent": "bromo", "molecule": "COC(=O)CCCBr", "product": "[CH2]C(=O)OC + [CH2]CBr", "bond_dissociation_enthalpy_kj_per_mol": 355}
{"substituent": "H", "molecule": "CCCC(=O)OC", "product": "[CH2]C + [CH2]C(=O)OC", "bond_dissociation_enthalpy_kj_per_mol": 358}
{"substituent": "ethyl", "molecule": "CCCCCC(=O)OC", "product": "[CH2]CCC + [CH2]C(=O)OC", "bond_dissociation_enthalpy_kj_per_mol": 359}
{"substituent": "isopropyl", "molecule": "COC(=O)CCCC(C)C", "product": "[CH2]C(=O)OC + [CH2]CC(C)C", "bond_dissociation_enthalpy_kj_per_mol": 359}
{"substituent": "benzyl", "molecule": "COC(=O)CCCCc1ccccc1", "product": "[CH2]C(=O)OC + [CH2]CCc1ccccc1", "bond_dissociation_enthalpy_kj_per_mol": 360}
{"substituent": "hydroxymethyl", "molecule": "COC(=O)CCCCO", "product": "[CH2]C(=O)OC + [CH2]CCO", "bond_dissociation_enthalpy_kj_per_mol": 361}
{"substituent": "cyclopropyl", "molecule": "COC(=O)CCCC1CC1", "product": "[CH2]C(=O)OC + [CH2]CC1CC1", "bond_dissociation_enthalpy_kj_per_mol": 361}
{"substituent": "carboxy", "molecule": "COC(=O)CCCC(=O)O", "product": "[CH2]C(=O)OC + [CH2]CC(=O)O", "bond_dissociation_enthalpy_kj_per_mol": 361}
{"substituent": "vinyl", "molecule": "C=CCCCC(=O)OC", "product": "[CH2]CC=C + [CH2]C(=O)OC", "bond_dissociation_enthalpy_kj_per_mol": 362}
{"substituent": "chloro", "molecule": "COC(=O)CCCCl", "product": "[CH2]C(=O)OC + [CH2]CCl", "bond_dissociation_enthalpy_kj_per_mol": 363}
{"substituent": "trifluoromethyl", "molecule": "COC(=O)CCCC(F)(F)F", "product": "[CH2]C(=O)OC + [CH2]CC(F)(F)F", "bond_dissociation_enthalpy_kj_per_mol": 364}
{"substituent": "dimethylamino", "molecule": "COC(=O)CCCN(C)C", "product": "[CH2]C(=O)OC + [CH2]CN(C)C", "bond_dissociation_enthalpy_kj_per_mol": 364}
{"substituent": "diazomethyl", "molecule": "COC(=O)CCCC=[N+]=[N-]", "product": "[CH2]C(=O)OC + [CH2]CC=[N+]=[N-]", "bond_dissociation_enthalpy_kj_per_mol": 364}
{"substituent": "phenyl", "molecule": "COC(=O)CCCc1ccccc1", "product": "[CH2]C(=O)OC + [CH2]Cc1ccccc1", "bond_dissociation_enthalpy_kj_per_mol": 365}
{"substituent": "fluoro", "molecule": "COC(=O)CCCF", "product": "[CH2]C(=O)OC + [CH2]CF", "bond_dissociation_enthalpy_kj_per_mol": 367}
{"substituent": "ethynyl", "molecule": "C#CCCCC(=O)OC", "product": "C#CC[CH2] + [CH2]C(=O)OC", "bond_dissociation_enthalpy_kj_per_mol": 367}
{"substituent": "acetoxy", "molecule": "COC(=O)CCCOC(C)=O", "product": "[CH2]C(=O)OC + [CH2]COC(C)=O", "bond_dissociation_enthalpy_kj_per_mol": 367}
{"substituent": "carbamoyl", "molecule": "COC(=O)CCCC(N)=O", "product": "[CH2]C(=O)OC + [CH2]CC(N)=O", "bond_dissociation_enthalpy_kj_per_mol": 369}
{"substituent": "nitro", "molecule": "COC(=O)CCC[N+](=O)[O-]", "product": "[CH2]C(=O)OC + [CH2]C[N+](=O)[O-]", "bond_dissociation_enthalpy_kj_per_mol": 369}
{"substituent": "cyano", "molecule": "COC(=O)CCCC#N", "product": "[CH2]C(=O)OC + [CH2]CC#N", "bond_dissociation_enthalpy_kj_per_mol": 370}

**Proton affinity**

{"substituent": "nitro", "molecule": "O=[N+]([O-])c1cc(-c2ccccc2)no1", "product": "O=[N+]([O-])c1cc(-c2ccccc2)[nH+]o1", "proton_affinity_kj_per_mol": 828}
{"substituent": "methylsulfonyl", "molecule": "CS(=O)(=O)c1cc(-c2ccccc2)no1", "product": "CS(=O)(=O)c1cc(-c2ccccc2)[nH+]o1", "proton_affinity_kj_per_mol": 855}
{"substituent": "carboxy", "molecule": "O=C(O)c1cc(-c2ccccc2)no1", "product": "O=C(O)c1cc(-c2ccccc2)[nH+]o1", "proton_affinity_kj_per_mol": 866}
{"substituent": "methylsulfinyl", "molecule": "CS(=O)c1cc(-c2ccccc2)no1", "product": "CS(=O)c1cc(-c2ccccc2)[nH+]o1", "proton_affinity_kj_per_mol": 872}
{"substituent": "H", "molecule": "c1ccc(-c2ccon2)cc1", "product": "c1ccc(-c2cco[nH+]2)cc1", "proton_affinity_kj_per_mol": 883}
{"substituent": "hydroxy", "molecule": "Oc1cc(-c2ccccc2)no1", "product": "Oc1cc(-c2ccccc2)[nH+]o1", "proton_affinity_kj_per_mol": 895}
{"substituent": "propargyl", "molecule": "C#CCc1cc(-c2ccccc2)no1", "product": "C#CCc1cc(-c2ccccc2)[nH+]o1", "proton_affinity_kj_per_mol": 899}
{"substituent": "hydroxymethyl", "molecule": "OCc1cc(-c2ccccc2)no1", "product": "OCc1cc(-c2ccccc2)[nH+]o1", "proton_affinity_kj_per_mol": 904}
{"substituent": "methyl", "molecule": "Cc1cc(-c2ccccc2)no1", "product": "Cc1cc(-c2ccccc2)[nH+]o1", "proton_affinity_kj_per_mol": 905}
{"substituent": "methylthio", "molecule": "CSc1cc(-c2ccccc2)no1", "product": "CSc1cc(-c2ccccc2)[nH+]o1", "proton_affinity_kj_per_mol": 909}
{"substituent": "ethyl", "molecule": "CCc1cc(-c2ccccc2)no1", "product": "CCc1cc(-c2ccccc2)[nH+]o1", "proton_affinity_kj_per_mol": 909}
{"substituent": "aminomethyl", "molecule": "NCc1cc(-c2ccccc2)no1", "product": "NCc1cc(-c2ccccc2)[nH+]o1", "proton_affinity_kj_per_mol": 911}
{"substituent": "phenyl", "molecule": "c1ccc(-c2cc(-c3ccccc3)on2)cc1", "product": "c1ccc(-c2cc(-c3ccccc3)o[nH+]2)cc1", "proton_affinity_kj_per_mol": 914}
{"substituent": "tert-butyl", "molecule": "CC(C)(C)c1cc(-c2ccccc2)no1", "product": "CC(C)(C)c1cc(-c2ccccc2)[nH+]o1", "proton_affinity_kj_per_mol": 915}
{"substituent": "cyclopropyl", "molecule": "c1ccc(-c2cc(C3CC3)on2)cc1", "product": "c1ccc(-c2cc(C3CC3)o[nH+]2)cc1", "proton_affinity_kj_per_mol": 918}
{"substituent": "4-aminophenyl", "molecule": "Nc1ccc(-c2cc(-c3ccccc3)no2)cc1", "product": "Nc1ccc(-c2cc(-c3ccccc3)[nH+]o2)cc1", "proton_affinity_kj_per_mol": 940}